Electron affinities of radicals, calculated (gas phase, 298.15 K, ±1.8 kJ/mol)

radical,anion,electron affinity (kJ/mol)
[NH]Cc1ncn[nH]1,[NH-]Cc1ncn[nH]1,155
NCC1=NC=N[N]1,NCc1ncn[n-]1,328
O=C(O)[CH]BCBr,O=C(O)[CH-]BCBr,307